## Conformers of CC#C[C@@H]1CC[C@H]1[C@H]1CO1 (computed, isolated molecules, atoms numbered as in the SMILES, hydrogens last, machine-learned potential, ±0.4 kJ/mol)

conformer: shape | relative energy (kJ/mol)
1: C6-C7-C8-C9 -29° | 0.00
2: C6-C7-C8-C9 -29° | 0.02
3: C6-C7-C8-C9 -157° | 3.95
4: C6-C7-C8-C9 -41° | 8.28
5: C6-C7-C8-C9 81° | 10.74